Reaction energies (computed, gas phase, 298.15 K, machine-learned potential, ±0.02 eV)

| reaction | type | reaction enthalpy (eV) |
| --- | --- | --- |
| CN=CC(=O)O + C = C=NC + CC(=O)O | exchange of groups with methane | 0.205 |
| CN=CC(=O)O + CN = CN=CC(=O)NC + O | condensation of the acid with methylamine | -0.413 |
| CN=CC(=O)O + [H][H] = CNCC(=O)O | hydrogenation of the C=N bond | -0.938 |
| CN=CC(=O)O + CO = CN=CC(=O)OC + O | esterification with methanol | -0.096 |
| CN=CC(=O)O + ClCl = O=C(O)C=NCCl + Cl | chlorination of a saturated carbon | -1.106 |
| CN=CC(=O)O + C = CC=NC + O=CO | exchange of groups with methane | 0.276 |
| CN=CC(=O)O = C=NC + O=C=O | loss of carbon dioxide | -0.189 |
| CN=CC(=O)OC + O = CN=CC(=O)O + CO | hydrolysis of the C(=O)-O bond | 0.096 |
| CN=CC(=O)OC + ClCl = COC(=O)C=NCCl + Cl | chlorination of a saturated carbon | -1.140 |
| CN=CC(=O)OC + C = CC=NC + COC=O | exchange of groups with methane | 0.153 |
| CN=CC(=O)OC + ClCl = CN=CC(=O)OCCl + Cl | chlorination of a saturated carbon | -1.207 |
| CN=CC(=O)OC + [H][H] = CNCC(=O)OC | hydrogenation of the C=N bond | -1.065 |
| CN=CC(=O)OC + C = C=NC + COC(C)=O | exchange of groups with methane | 0.095 |
| CN=CC(C)C + [H][H] = CNCC(C)C | hydrogenation of the C=N bond | -0.841 |
| CN=CC(C)C + C = C=NC + CC(C)C | exchange of groups with methane | 0.334 |
| CN=CC(C)C + ClCl = CC(C)C=NCCl + Cl | chlorination of a saturated carbon | -1.223 |
| CN=CC(C)C + ClCl = CN=CC(C)(C)Cl + Cl | chlorination of a saturated carbon | -1.406 |
| CN=CC(F)F + [H][H] = CNCC(F)F | hydrogenation of the C=N bond | -1.033 |
| CN=CC(F)F + ClCl = CN=CC(F)(F)Cl + Cl | chlorination of a saturated carbon | -1.189 |
| CN=CC(F)F + C = C=NC + CC(F)F | exchange of groups with methane | 0.108 |
| CN=CC(F)F + ClCl = FC(F)C=NCCl + Cl | chlorination of a saturated carbon | -1.132 |
| CN=CC(F)F + C = CC=NC + FCF | exchange of groups with methane | 0.183 |
| CN=CC1CO1 + [H][H] = CNCC1CO1 | hydrogenation of the C=N bond | -0.885 |
| CN=CC1CO1 + O = CN=CC(O)CO | opening of the epoxide with water | -1.059 |
| CN=CC1CO1 + C = C=NC + CC1CO1 | exchange of groups with methane | 0.308 |
| CN=CC1CO1 + ClCl = CN=CC1(Cl)CO1 + Cl | chlorination of a saturated carbon | -1.245 |
| CN=CC1CO1 + ClCl = CN=CC1OC1Cl + Cl | chlorination of a saturated carbon | -1.296 |
| CN=CC=O + CN = CN=CC=NC + O | imine formation with methylamine | -0.328 |
| CN=CC=O + C = C=O + CC=NC | exchange of groups with methane | 0.372 |
| CN=CC=O + O = CN=CC(O)O | hydration of the carbonyl group | -0.314 |
| CN=CC=O + C = C=NC + CC=O | exchange of groups with methane | 0.261 |
| CN=CC=O + NO = CN=CC=NO + O | oxime formation | -0.676 |
| CN=CC=O + [H][H] = CNCC=O | hydrogenation of the C=N bond | -0.886 |
| CN=CC=O + C#N = CN=CC(O)C#N | addition of hydrogen cyanide to the carbonyl group | -0.608 |
| CN=CC=O + OO = CN=CC(=O)O + O | oxidation of the C(=O)-H group with hydrogen peroxide | -3.793 |
| CN=CCF + [H][H] = CNCCF | hydrogenation of the C=N bond | -0.982 |
| CN=CCF + C = CC=NC + CF | exchange of groups with methane | 0.117 |
| CN=CCF + C = C=NC + CCF | exchange of groups with methane | 0.204 |
| CN=CCF + ClCl = CN=CC(F)Cl + Cl | chlorination of a saturated carbon | -1.320 |
| CN=CCF + ClCl = FCC=NCCl + Cl | chlorination of a saturated carbon | -1.177 |
| CN=CCN + [H][H] = CNCCN | hydrogenation of the C=N bond | -0.855 |
| CN=CCN + ClCl = CN=CC(N)Cl + Cl | chlorination of a saturated carbon | -1.479 |
| CN=CCN + C = CC=NC + CN | exchange of groups with methane | 0.191 |
| CN=CCN + ClCl = NCC=NCCl + Cl | chlorination of a saturated carbon | -1.212 |
| CN=CCN + C = C=NC + CCN | exchange of groups with methane | 0.362 |
| CN=CCOC + ClCl = CN=CC(Cl)OC + Cl | chlorination of a saturated carbon | -1.467 |
| CN=CCOC + C = CC=NC + COC | exchange of groups with methane | 0.130 |
| CN=CCOC + [H][H] = CNCCOC | hydrogenation of the C=N bond | -0.967 |
| CN=CCOC + ClCl = COCC=NCCl + Cl | chlorination of a saturated carbon | -1.202 |
| CN=CCOC + C = C=NC + CCOC | exchange of groups with methane | 0.243 |
| CN=CCl + [H][H] = CNCCl | hydrogenation of the C=N bond | -0.995 |
| CN=CCl + ClCl = ClC=NCCl + Cl | chlorination of a saturated carbon | -1.144 |
| CN=COC(C)=O + [H][H] = CNCOC(C)=O | hydrogenation of the C=N bond | -0.988 |
| CN=COC(C)=O + O = CC(=O)O + CN=CO | hydrolysis of the C(=O)-O bond | -0.240 |
| CN=COC(C)=O + C = CC + CN=COC=O | exchange of groups with methane | 0.466 |
| CN=COC(C)=O + ClCl = CC(=O)OC=NCCl + Cl | chlorination of a saturated carbon | -1.193 |
| CN=COC(C)=O + ClCl = CN=COC(=O)CCl + Cl | chlorination of a saturated carbon | -0.973 |
| CN=COC(F)(F)F + [H][H] = CNCOC(F)(F)F | hydrogenation of the C=N bond | -0.969 |
| CN=COC(F)(F)F + ClCl = FC(F)(F)OC=NCCl + Cl | chlorination of a saturated carbon | -1.152 |